Conformers, computed (gas phase, atoms numbered as in the SMILES, hydrogens last, ±0.1 kcal/mol):

**c1cc(NC[C@@]23COCC[C@@H]2CCS3)co1**

{"conformer": "1", "shape": "C2-C3-N4-C5 -171°; C3-N4-C5-C6 176°; N4-C5-C6-C7 -62°; C5 on C6 axial; S14 on C6 equatorial; C12 on C11 axial; hydrogen bond N4-H···O8 2.13 Å", "energy_above_the_lowest_kcal_per_mol": 0.00}
{"conformer": "2", "shape": "C2-C3-N4-C5 57°; C3-N4-C5-C6 -176°; N4-C5-C6-C7 62°; C5 on C6 equatorial; S14 on C6 axial; C12 on C11 equatorial", "energy_above_the_lowest_kcal_per_mol": 2.17}
{"conformer": "3", "shape": "C2-C3-N4-C5 -171°; C3-N4-C5-C6 172°; N4-C5-C6-C7 -60°; hydrogen bond N4-H···O8 2.15 Å", "energy_above_the_lowest_kcal_per_mol": 2.65}
{"conformer": "4", "shape": "C2-C3-N4-C5 170°; C3-N4-C5-C6 174°; N4-C5-C6-C7 176°", "energy_above_the_lowest_kcal_per_mol": 3.15}
{"conformer": "5", "shape": "C2-C3-N4-C5 -53°; C3-N4-C5-C6 173°; N4-C5-C6-C7 -175°", "energy_above_the_lowest_kcal_per_mol": 3.57}

**c1cc(NCC2CCCC2)c2sncc2c1**

{"conformer": "1", "shape": "C2-C3-N4-C5 -12°; C3-N4-C5-C6 -178°; N4-C5-C6-C7 62°", "energy_above_the_lowest_kcal_per_mol": 0.00}
{"conformer": "2", "shape": "C2-C3-N4-C5 13°; C3-N4-C5-C6 179°; N4-C5-C6-C7 -64°", "energy_above_the_lowest_kcal_per_mol": 0.09}
{"conformer": "3", "shape": "C2-C3-N4-C5 22°; C3-N4-C5-C6 65°; N4-C5-C6-C7 175°", "energy_above_the_lowest_kcal_per_mol": 0.33}
{"conformer": "4", "shape": "C2-C3-N4-C5 21°; C3-N4-C5-C6 84°; N4-C5-C6-C7 177°", "energy_above_the_lowest_kcal_per_mol": 1.48}
{"conformer": "5", "shape": "C2-C3-N4-C5 13°; C3-N4-C5-C6 86°; N4-C5-C6-C7 64°", "energy_above_the_lowest_kcal_per_mol": 1.61}